Acidities, calculated (isolated molecules, 298.15 K, from a machine-learned potential, ±0.8 kcal/mol)

O=CC1CCCC(SC(C(=O)Nc2cnccn2)n2ccnc2)S1

ion formed: atom, deprotonation enthalpy (kcal/mol)
O=CC1CCCC(S[C-](C(=O)Nc2cnccn2)n2ccnc2)S1: C, 327.8
O=CC1CCCC(SC(C(=O)[N-]c2cnccn2)n2ccnc2)S1: N, 333.0
O=C[C-]1CCCC(SC(C(=O)Nc2cnccn2)n2ccnc2)S1: C, 340.0

O=CC1CCCCC1C(=O)Cc1cc(C(F)F)cc2nccnc12

O=CC1CCCCC1C(=O)[CH-]c1cc(C(F)F)cc2nccnc12: C, 345.9
O=C[C-]1CCCCC1C(=O)Cc1cc(C(F)F)cc2nccnc12: C, 347.1
O=CC1CCCC[C-]1C(=O)Cc1cc(C(F)F)cc2nccnc12: C, 354.6